## Bond dissociation enthalpy by substituent, calculated (isolated molecules, 298.15 K, ±0.6 kcal/mol)

substituent: molecule; product; bond dissociation enthalpy (kcal/mol)
dimethylamino: CN(C)c1cccc(C(=O)Cc2ccccc2)c1; CN(C)c1c[c]cc(C(=O)Cc2ccccc2)c1 + [H]; 112.2
isopropyl: CC(C)c1cccc(C(=O)Cc2ccccc2)c1; CC(C)c1c[c]cc(C(=O)Cc2ccccc2)c1 + [H]; 112.4
ethyl: CCc1cccc(C(=O)Cc2ccccc2)c1; CCc1c[c]cc(C(=O)Cc2ccccc2)c1 + [H]; 112.5
aminomethyl: NCc1cccc(C(=O)Cc2ccccc2)c1; NCc1c[c]cc(C(=O)Cc2ccccc2)c1 + [H]; 112.5
methyl: Cc1cccc(C(=O)Cc2ccccc2)c1; Cc1c[c]cc(C(=O)Cc2ccccc2)c1 + [H]; 112.6
methylthio: CSc1cccc(C(=O)Cc2ccccc2)c1; CSc1c[c]cc(C(=O)Cc2ccccc2)c1 + [H]; 112.6
hydroxymethyl: O=C(Cc1ccccc1)c1cccc(CO)c1; O=C(Cc1ccccc1)c1c[c]cc(CO)c1 + [H]; 112.6
H: O=C(Cc1ccccc1)c1ccccc1; O=C(Cc1ccccc1)c1c[c]ccc1 + [H]; 112.7
amino: Nc1cccc(C(=O)Cc2ccccc2)c1; Nc1c[c]cc(C(=O)Cc2ccccc2)c1 + [H]; 112.7
vinyl: C=Cc1cccc(C(=O)Cc2ccccc2)c1; C=Cc1c[c]cc(C(=O)Cc2ccccc2)c1 + [H]; 112.7
cyclopropyl: O=C(Cc1ccccc1)c1cccc(C2CC2)c1; O=C(Cc1ccccc1)c1c[c]cc(C2CC2)c1 + [H]; 112.7
acetyl: CC(=O)c1cccc(C(=O)Cc2ccccc2)c1; CC(=O)c1c[c]cc(C(=O)Cc2ccccc2)c1 + [H]; 112.8
bromo: O=C(Cc1ccccc1)c1cccc(Br)c1; O=C(Cc1ccccc1)c1c[c]cc(Br)c1 + [H]; 112.8
chloro: O=C(Cc1ccccc1)c1cccc(Cl)c1; O=C(Cc1ccccc1)c1c[c]cc(Cl)c1 + [H]; 112.9
methoxy: COc1cccc(C(=O)Cc2ccccc2)c1; COc1c[c]cc(C(=O)Cc2ccccc2)c1 + [H]; 112.9
mercapto: O=C(Cc1ccccc1)c1cccc(S)c1; O=C(Cc1ccccc1)c1c[c]cc(S)c1 + [H]; 112.9
carbamoyl: NC(=O)c1cccc(C(=O)Cc2ccccc2)c1; NC(=O)c1c[c]cc(C(=O)Cc2ccccc2)c1 + [H]; 112.9
ethynyl: C#Cc1cccc(C(=O)Cc2ccccc2)c1; C#Cc1c[c]cc(C(=O)Cc2ccccc2)c1 + [H]; 112.9
hydroxy: O=C(Cc1ccccc1)c1cccc(O)c1; O=C(Cc1ccccc1)c1c[c]cc(O)c1 + [H]; 113.0
carboxy: O=C(O)c1cccc(C(=O)Cc2ccccc2)c1; O=C(O)c1c[c]cc(C(=O)Cc2ccccc2)c1 + [H]; 113.1
formyl: O=Cc1cccc(C(=O)Cc2ccccc2)c1; O=Cc1c[c]cc(C(=O)Cc2ccccc2)c1 + [H]; 113.1
fluoro: O=C(Cc1ccccc1)c1cccc(F)c1; O=C(Cc1ccccc1)c1c[c]cc(F)c1 + [H]; 113.1
cyano: N#Cc1cccc(C(=O)Cc2ccccc2)c1; N#Cc1c[c]cc(C(=O)Cc2ccccc2)c1 + [H]; 113.4
nitro: O=C(Cc1ccccc1)c1cccc([N+](=O)[O-])c1; O=C(Cc1ccccc1)c1c[c]cc([N+](=O)[O-])c1 + [H]; 113.5